# Geometry (calculated, gas phase, Å, at the energy minimum)

44
C17H20ClNO4S
O -1.4804 -1.8152 2.3117
O 1.2967 -0.5516 2.0595
C -0.7470 -3.3821 -0.6340
H 0.7514 -2.3202 0.5190
C 0.2632 0.9509 -0.3887
C 2.6357 4.7506 -3.1043
C -1.9441 -1.9550 0.9800
C -1.0078 -1.1431 0.0776
S 2.5057 3.0588 -3.7163
H -2.9692 -1.5795 0.9247
H 1.6275 5.1469 -3.0038
C -2.4293 -2.2350 3.2760
C 1.6377 2.2280 -2.4382
H -0.2296 0.4952 2.8623
H -0.2847 2.6096 -3.3138
C -0.4305 1.5333 -1.4561
H 0.6794 -1.7950 -1.1661
H -2.7662 -3.8092 0.1209
H -2.5455 -2.3260 5.4142
C 0.2401 0.0190 1.9909
H 3.4277 1.6921 -1.3886
H -1.5097 1.4947 -1.4783
H -1.2200 -3.2672 -1.6108
H -1.4854 -4.0248 1.3070
H 2.2131 0.5406 0.4231
O 1.6660 3.1487 -4.8707
C 2.3483 1.6493 -1.3957
C -1.8478 -1.9938 4.6471
N 3.9141 4.8623 -0.8326
C 0.2473 2.1724 -2.4810
C 1.6573 1.0073 -0.3734
H 3.1642 5.2870 -3.8921
C -1.8169 -3.4081 0.4717
C 0.0837 -2.1391 -0.3224
H -2.6611 -3.2957 3.1345
O 3.8328 2.5370 -3.7940
C 3.3559 4.8271 -1.8440
Cl -1.9977 1.1604 1.1038
C -0.5307 0.1913 0.6711
H -0.9135 -2.5385 4.7660
H -1.6520 -0.9335 4.7962
H -0.1529 -4.2929 -0.6626
H -3.3569 -1.6680 3.1377
H -1.5687 -0.8888 -0.8276

Structure: CCO[C@@H]1CCC[C@@H]1[C@@](Cl)(C=O)c1ccc(S(=O)(=O)CC#N)cc1

44
C17H20ClNO4S
H 1.7306 -2.1120 -3.4631
H -3.1043 1.9807 -0.2711
C -0.8454 -0.6455 0.2061
H -0.6713 3.6742 0.4852
C 4.9429 -0.6225 -3.0318
Cl -2.2579 -0.8341 -0.8834
H -4.3391 1.6124 2.3819
C 1.6112 -1.1610 0.2806
C 1.6898 -1.8283 -2.4211
H -3.0501 3.2321 0.9834
C -0.6697 0.8210 0.6346
N 5.0842 1.1617 -1.1334
H -0.4156 -1.4632 -2.4208
C -1.1217 -1.5268 1.4384
H 0.6632 1.9843 -0.6655
C -1.8813 1.4203 1.3974
C -1.2167 3.0374 -0.2145
C 2.8180 -1.5158 -0.3007
H 3.7274 -1.5468 0.2812
C 5.0404 0.3752 -1.9791
C -0.3986 1.7829 -0.5379
H -0.7666 1.3441 -1.4664
H -5.2484 -0.0952 3.9465
C -4.5173 -0.3776 3.1906
O 5.3088 -2.6340 -1.4096
H 0.1835 0.8026 1.3123
O 4.1456 -3.0059 -3.5862
H -3.1530 1.2329 3.6411
S 4.3800 -2.2223 -2.4134
C 0.4349 -1.1212 -0.4792
C 2.8469 -1.8389 -1.6537
H -1.4967 1.9193 2.2960
H -5.0461 -0.7839 2.3306
O -2.7716 0.4041 1.7963
H -1.4370 3.6323 -1.0985
C -2.4647 2.4773 0.4609
H 5.9182 -0.8262 -3.4731
H 1.5800 -0.9232 1.3331
C 0.4850 -1.4696 -1.8284
H -1.9598 -2.2305 1.3316
C -3.6978 0.8219 2.7838
H 4.2488 -0.3039 -3.8066
H -3.8740 -1.1528 3.6027
O -0.4347 -1.4755 2.4236

Structure: CCO[C@@H]1CCC[C@@H]1[C@](Cl)(C=O)c1ccc(S(=O)(=O)CC#N)cc1

25
C9H9BrN4OS
N 2.1696 -2.9198 0.5575
C 2.8991 -4.1386 0.4297
H -0.4312 1.4561 2.9318
H 2.1887 -4.9498 0.3425
C -0.7040 1.5999 1.8963
Br 4.0027 -4.1533 -1.1653
C -1.9657 2.0805 1.5502
H -2.1112 3.0841 -2.4529
N 0.5900 -1.5485 0.3387
C -1.3947 1.9284 -0.7942
H 0.5885 1.2230 -1.2167
H -0.9370 1.8384 -2.8792
C -0.1326 1.4666 -0.4475
S 1.8251 0.7222 1.3400
N 2.7064 -1.7926 1.0165
H -2.6937 0.3471 -2.3120
C 0.2072 1.2932 0.8944
H -2.6777 2.3225 2.3261
C -2.3097 2.2362 0.2166
O -2.9072 1.2478 -2.5668
C 1.6906 -0.9522 0.8709
H 3.5628 -4.2497 1.2766
N 0.9222 -2.7964 0.1405
C -1.7931 2.0651 -2.2385
H -3.2951 2.5899 -0.0551

Structure: OCc1cccc(Sc2nnn(CBr)n2)c1

42
C17H18N2O5
C 1.1588 -1.4775 1.4363
C 3.9629 -0.2973 -2.9394
H 2.6522 0.0288 1.8092
H 1.8484 -2.3186 1.4225
O -2.5718 1.3607 0.8525
C 0.0559 -1.6923 0.4410
C -1.8970 -2.0489 -1.5241
H -4.7959 -1.6278 3.2854
H -1.4968 -4.1501 -1.3124
H 4.3052 0.0005 -3.9245
C -1.3810 1.1818 1.4278
N 2.5749 0.6667 -1.1148
O -1.1742 1.2797 2.6103
C -0.2696 3.0471 -0.4459
H -2.6505 -2.1837 -2.2869
O 2.9222 1.8543 -2.9804
C -4.1038 0.3253 2.3696
H 0.8372 1.2805 1.9884
C -3.6599 1.5778 1.7688
C 3.1364 0.8216 -2.3861
C 1.8847 -0.1913 1.0646
H 1.9748 1.4278 -0.8287
H 4.8023 -0.5127 -2.2830
H -2.0605 0.0918 -1.5182
C -1.2511 -3.1533 -0.9746
C -1.5711 -0.7716 -1.0951
H -3.3511 2.2810 2.5392
H 0.2522 -3.8226 0.4023
C -0.2759 -2.9710 -0.0059
H 0.6634 3.2544 0.0793
O -0.4007 1.6646 -0.7380
H 3.3727 -1.2094 -2.9925
H -0.2675 3.5586 -1.4027
O 3.2953 -1.4036 -0.4349
H -4.4479 2.0139 1.1626
N 0.9891 0.9580 1.0419
C -4.4744 -0.7125 2.8539
H -1.1105 3.4059 0.1534
C 2.6541 -0.3913 -0.2468
H 0.7615 -1.3700 2.4483
C -0.5989 -0.5891 -0.1098
C -0.2941 0.8139 0.3876

Structure: C#CCOC(=O)[C@@]1(OC)N[C@H](C(=O)NC(C)=O)Cc2ccccc21